# Conformers (computed, gas phase, atoms numbered as in the SMILES, hydrogens last, ±0.4 kJ/mol)

## CO[C@@H]1[C@@H](C(C)(C)C)[C@@H](N(N)C(C)C)C[C@@H]1OC

conformer: shape | relative energy (kJ/mol)
1: C1-O2-C3-C4 -172°; C3-C4-C5-C6 -80°; C4-C9-N10-N11 83°; C9-N10-N11-H34 93°; C9-N10-C12-C13 169° | 0.0
2: C1-O2-C3-C4 -161°; C3-C4-C5-C6 58°; C4-C9-N10-N11 65°; C9-N10-N11-H34 95°; C9-N10-C12-C13 49° | 2.3
3: C1-O2-C3-C4 50°; C3-C4-C5-C6 178°; C4-C9-N10-N11 65°; C9-N10-N11-H34 -149°; C9-N10-C12-C13 170° | 6.0
4: C1-O2-C3-C4 -162°; C3-C4-C5-C6 45°; C4-C9-N10-N11 76°; C9-N10-N11-H34 93°; C9-N10-C12-C13 -55° | 7.9
5: C1-O2-C3-C4 -163°; C3-C4-C5-C6 52°; C4-C9-N10-N11 69°; C9-N10-N11-H34 42°; C9-N10-C12-C13 166° | 11.6

## CO[C@@H]1[C@@H](C(C)(C)C)[C@@H](N(N)C(C)C)C[C@H]1OC

1: C1-O2-C3-C4 -79°; C3-C4-C5-C6 64°; C4-C9-N10-N11 -72°; C9-N10-N11-H34 -35°; C9-N10-C12-C13 -170° | 0.0
2: C1-O2-C3-C4 -172°; C3-C4-C5-C6 -55°; C4-C9-N10-N11 -72°; C9-N10-N11-H34 155°; C9-N10-C12-C13 63° | 4.2
3: C1-O2-C3-C4 -167°; C3-C4-C5-C6 49°; C4-C9-N10-N11 68°; C9-N10-N11-H34 -150°; C9-N10-C12-C13 51° | 10.0
4: C1-O2-C3-C4 -172°; C3-C4-C5-C6 -171°; C4-C9-N10-N11 -73°; C9-N10-N11-H34 -87°; C9-N10-C12-C13 62° | 14.8
5: C1-O2-C3-C4 -172°; C3-C4-C5-C6 171°; C4-C9-N10-N11 -98°; C9-N10-N11-H34 -35°; C9-N10-C12-C13 71° | 15.3

## CO[C@@H]1[C@@H](C(C)(C)C)[C@H](N(N)C(C)C)C[C@@H]1OC

1: C1-O2-C3-C4 -161°; C3-C4-C5-C6 -65°; C4-C9-N10-N11 -60°; C9-N10-N11-H34 -26°; C9-N10-C12-C13 -171° | 0.0
2: C1-O2-C3-C4 -160°; C3-C4-C5-C6 57°; C4-C9-N10-N11 -70°; C9-N10-N11-H34 89°; C9-N10-C12-C13 -66°; hydrogen bond N11-H···O17 2.17 Å | 6.8
3: C1-O2-C3-C4 -161°; C3-C4-C5-C6 54°; C4-C9-N10-N11 57°; C9-N10-N11-H34 87°; C9-N10-C12-C13 -63° | 13.0
4: C1-O2-C3-C4 -163°; C3-C4-C5-C6 49°; C4-C9-N10-N11 165°; C9-N10-N11-H34 44°; C9-N10-C12-C13 149° | 14.9
5: C1-O2-C3-C4 -81°; C3-C4-C5-C6 -66°; C4-C9-N10-N11 -179°; C9-N10-N11-H34 90°; C9-N10-C12-C13 -60° | 22.2

## CO[C@@H]1C[C@@](N)(NC[C@@H]2CC[C@H](N(C)C)OC2)CS[C@@H]1C(F)(F)F

1: C1-O2-C3-C4 -89°; C4-C5-N6-H31 -66°; C4-C5-N7-C8 178°; C5-N7-C8-C9 166°; N7-C8-C9-C10 64°; hydrogen bond N7-H···O16 2.11 Å | 0.0
2: C1-O2-C3-C4 -81°; C4-C5-N6-H31 -173°; C4-C5-N7-C8 -60°; C5-N7-C8-C9 -146°; N7-C8-C9-C10 77°; hydrogen bond N7-H···O16 2.21 Å | 8.7
3: C1-O2-C3-C4 -164°; C4-C5-N6-H31 -54°; C4-C5-N7-C8 159°; C5-N7-C8-C9 75°; N7-C8-C9-C10 175° | 10.1
4: C1-O2-C3-C4 -80°; C4-C5-N6-H31 -175°; C4-C5-N7-C8 171°; C5-N7-C8-C9 175°; N7-C8-C9-C10 -71° | 12.9
5: C1-O2-C3-C4 -80°; C4-C5-N6-H31 -64°; C4-C5-N7-C8 175°; C5-N7-C8-C9 173°; N7-C8-C9-C10 179° | 18.3

## CO[C@@H]1C[C@@](N)(NC[C@H]2CC[C@@H](N(C)C)OC2)CS[C@@H]1C(F)(F)F

1: C1-O2-C3-C4 -69°; C4-C5-N6-H31 -174°; C4-C5-N7-C8 -61°; C5-N7-C8-C9 -148°; N7-C8-C9-C10 -61°; hydrogen bond N6-H···O2 2.18 Å; hydrogen bond N7-H···O16 2.17 Å | 0.0
2: C1-O2-C3-C4 -81°; C4-C5-N6-H31 48°; C4-C5-N7-C8 -49°; C5-N7-C8-C9 -175°; N7-C8-C9-C10 177° | 7.1
3: C1-O2-C3-C4 -72°; C4-C5-N6-H31 -57°; C4-C5-N7-C8 -60°; C5-N7-C8-C9 -153°; N7-C8-C9-C10 -61°; hydrogen bond N6-H···O2 2.18 Å; hydrogen bond N7-H···O16 2.14 Å | 11.2
4: C1-O2-C3-C4 -78°; C4-C5-N6-H31 -59°; C4-C5-N7-C8 172°; C5-N7-C8-C9 168°; N7-C8-C9-C10 179° | 14.6
5: C1-O2-C3-C4 -75°; C4-C5-N6-H31 -57°; C4-C5-N7-C8 -88°; C5-N7-C8-C9 81°; N7-C8-C9-C10 58° | 22.4

## CO[C@@H]1C[C@@H](N)[C@H](OC)C1

1: C1-O2-C3-C4 -173°; C4-C5-N6-H18 175°; C5-C7-O8-C9 172° | 0.0
2: C1-O2-C3-C4 -78°; C4-C5-N6-H18 173°; C5-C7-O8-C9 174° | 0.5
3: C1-O2-C3-C4 -171°; C4-C5-N6-H18 -179°; C5-C7-O8-C9 80° | 3.8
4: C1-O2-C3-C4 -72°; C4-C5-N6-H18 180°; C5-C7-O8-C9 80° | 4.7
5: C1-O2-C3-C4 -79°; C4-C5-N6-H18 52°; C5-C7-O8-C9 77° | 8.5